# Proton affinity by substituent, computed (gas phase, 298.15 K, ±2 kJ/mol)

| substituent | molecule | product | proton affinity (kJ/mol) |
| --- | --- | --- | --- |
| nitro | C#Cc1nc2ccc([N+](=O)[O-])cc2[nH]1 | C#Cc1[nH]c2cc([N+](=O)[O-])ccc2[nH+]1 | 911.0 |
| cyano | C#Cc1nc2ccc(C#N)cc2[nH]1 | C#Cc1[nH]c2cc(C#N)ccc2[nH+]1 | 913.4 |
| methylsulfonyl | C#Cc1nc2ccc(S(C)(=O)=O)cc2[nH]1 | C#Cc1[nH]c2cc(S(C)(=O)=O)ccc2[nH+]1 | 923.3 |
| trifluoromethyl | C#Cc1nc2ccc(C(F)(F)F)cc2[nH]1 | C#Cc1[nH]c2cc(C(F)(F)F)ccc2[nH+]1 | 925.7 |
| formyl | C#Cc1nc2ccc(C=O)cc2[nH]1 | C#Cc1[nH]c2cc(C=O)ccc2[nH+]1 | 930.2 |
| carboxy | C#Cc1nc2ccc(C(=O)O)cc2[nH]1 | C#Cc1[nH]c2cc(C(=O)O)ccc2[nH+]1 | 936.5 |
| chloro | C#Cc1nc2ccc(Cl)cc2[nH]1 | C#Cc1[nH]c2cc(Cl)ccc2[nH+]1 | 938.2 |
| bromo | C#Cc1nc2ccc(Br)cc2[nH]1 | C#Cc1[nH]c2cc(Br)ccc2[nH+]1 | 938.5 |
| fluoro | C#Cc1nc2ccc(F)cc2[nH]1 | C#Cc1[nH]c2cc(F)ccc2[nH+]1 | 938.9 |
| acetyl | C#Cc1nc2ccc(C(C)=O)cc2[nH]1 | C#Cc1[nH]c2cc(C(C)=O)ccc2[nH+]1 | 940.0 |
| carbamoyl | C#Cc1nc2ccc(C(N)=O)cc2[nH]1 | C#Cc1[nH]c2cc(C(N)=O)ccc2[nH+]1 | 941.3 |
| methoxycarbonyl | C#Cc1nc2ccc(C(=O)OC)cc2[nH]1 | C#Cc1[nH]c2cc(C(=O)OC)ccc2[nH+]1 | 944.0 |
| ethynyl | C#Cc1ccc2nc(C#C)[nH]c2c1 | C#Cc1ccc2[nH+]c(C#C)[nH]c2c1 | 945.8 |
| mercapto | C#Cc1nc2ccc(S)cc2[nH]1 | C#Cc1[nH]c2cc(S)ccc2[nH+]1 | 950.4 |
| H | C#Cc1nc2ccccc2[nH]1 | C#Cc1[nH]c2ccccc2[nH+]1 | 953.4 |
| acetoxy | C#Cc1nc2ccc(OC(C)=O)cc2[nH]1 | C#Cc1[nH]c2cc(OC(C)=O)ccc2[nH+]1 | 955.4 |
| vinyl | C#Cc1nc2ccc(C=C)cc2[nH]1 | C#Cc1[nH]c2cc(C=C)ccc2[nH+]1 | 956.6 |
| hydroxy | C#Cc1nc2ccc(O)cc2[nH]1 | C#Cc1[nH]c2cc(O)ccc2[nH+]1 | 956.8 |
| methylthio | C#Cc1nc2ccc(SC)cc2[nH]1 | C#Cc1[nH]c2cc(SC)ccc2[nH+]1 | 959.7 |
| phenyl | C#Cc1nc2ccc(-c3ccccc3)cc2[nH]1 | C#Cc1[nH]c2cc(-c3ccccc3)ccc2[nH+]1 | 960.7 |
| methyl | C#Cc1nc2ccc(C)cc2[nH]1 | C#Cc1[nH]c2cc(C)ccc2[nH+]1 | 961.9 |
| ethyl | C#Cc1nc2ccc(CC)cc2[nH]1 | C#Cc1[nH]c2cc(CC)ccc2[nH+]1 | 963.3 |
| hydroxymethyl | C#Cc1nc2ccc(CO)cc2[nH]1 | C#Cc1[nH]c2cc(CO)ccc2[nH+]1 | 964.2 |
| acetamido | C#Cc1nc2ccc(NC(C)=O)cc2[nH]1 | C#Cc1[nH]c2cc(NC(C)=O)ccc2[nH+]1 | 964.5 |
| isopropyl | C#Cc1nc2ccc(C(C)C)cc2[nH]1 | C#Cc1[nH]c2cc(C(C)C)ccc2[nH+]1 | 964.6 |
| methoxy | C#Cc1nc2ccc(OC)cc2[nH]1 | C#Cc1[nH]c2cc(OC)ccc2[nH+]1 | 964.8 |
| cyclopropyl | C#Cc1nc2ccc(C3CC3)cc2[nH]1 | C#Cc1[nH]c2cc(C3CC3)ccc2[nH+]1 | 965.7 |
| tert-butyl | C#Cc1nc2ccc(C(C)(C)C)cc2[nH]1 | C#Cc1[nH]c2cc(C(C)(C)C)ccc2[nH+]1 | 966.8 |
| benzyl | C#Cc1nc2ccc(Cc3ccccc3)cc2[nH]1 | C#Cc1[nH]c2cc(Cc3ccccc3)ccc2[nH+]1 | 967.9 |
| aminomethyl | C#Cc1nc2ccc(CN)cc2[nH]1 | C#Cc1[nH]c2cc(CN)ccc2[nH+]1 | 968.5 |
| amino | C#Cc1nc2ccc(N)cc2[nH]1 | C#Cc1[nH]c2cc(N)ccc2[nH+]1 | 972.8 |
| dimethylamino | C#Cc1nc2ccc(N(C)C)cc2[nH]1 | C#Cc1[nH]c2cc(N(C)C)ccc2[nH+]1 | 984.9 |